Bond lengths and angles of CP(C)[C@]1(NS(=O)(=O)[C@@H]2OCCS2)SC[C@H](S)CN[C@@H]1CN, calculated (gas phase, atoms numbered as in the SMILES, hydrogens last):

bond	length (Å)
C1-P2	1.841
P2-C3	1.842
P2-C4	1.899
C4-N5	1.461
N5-S6	1.644
S6=O7	1.429
S6=O8	1.428
S6-C9	1.829
C9-O10	1.386
O10-C11	1.431
C11-C12	1.515
C12-S13	1.812
C4-S14	1.856
S14-C15	1.811
C15-C16	1.523
C16-S17	1.827
C16-C18	1.527
C18-N19	1.459
N19-C20	1.456
C20-C21	1.525
C21-N22	1.462
C20-C4	1.543
S13-C9	1.829

angle	value (degrees)
C1-P2-C3	96.2
C1-P2-C4	100.4
C3-P2-C4	103.2
P2-C4-N5	109.9
P2-C4-S14	106.7
P2-C4-C20	113.3
N5-C4-S14	104.3
N5-C4-C20	111.1
S14-C4-C20	111.1
C4-N5-S6	131.3
N5-S6-O7	109.4
N5-S6-O8	103.2
N5-S6-C9	108.6
O7-S6-O8	121.6